**Conformers (calculated, gas phase, atoms numbered as in the SMILES, hydrogens last, machine-learned potential, ±0.4 kJ/mol)**

N/C=C/[C@H]1C[C@H]1c1ccncc1:

{"conformer": "1", "shape": "H13-N1-C2-C3 -149°; C2-C3-C4-C5 33°; C5-C6-C7-C8 -162°", "delta_e_kj_per_mol": 0.00}
{"conformer": "2", "shape": "H13-N1-C2-C3 150°; C2-C3-C4-C5 36°; C5-C6-C7-C8 15°", "delta_e_kj_per_mol": 0.34}
{"conformer": "3", "shape": "H13-N1-C2-C3 -147°; C2-C3-C4-C5 148°; C5-C6-C7-C8 156°", "delta_e_kj_per_mol": 1.36}
{"conformer": "4", "shape": "H13-N1-C2-C3 17°; C2-C3-C4-C5 146°; C5-C6-C7-C8 -30°", "delta_e_kj_per_mol": 1.66}

N/C=C/[C@H]1C[C@@H]1c1ccncc1:

{"conformer": "1", "shape": "H13-N1-C2-C3 -18°; C2-C3-C4-C5 27°; C5-C6-C7-C8 148°", "delta_e_kj_per_mol": 0.00}
{"conformer": "2", "shape": "H13-N1-C2-C3 149°; C2-C3-C4-C5 29°; C5-C6-C7-C8 -30°", "delta_e_kj_per_mol": 0.41}
{"conformer": "3", "shape": "H13-N1-C2-C3 -147°; C2-C3-C4-C5 -103°; C5-C6-C7-C8 -132°", "delta_e_kj_per_mol": 7.87}
{"conformer": "4", "shape": "H13-N1-C2-C3 18°; C2-C3-C4-C5 30°; C5-C6-C7-C8 -137°", "delta_e_kj_per_mol": 7.97}

N/C=C\[C@H]1C[C@H]1c1ccncc1:

{"conformer": "1", "shape": "H13-N1-C2-C3 -153°; C2-C3-C4-C5 67°; C5-C6-C7-C8 -160°", "delta_e_kj_per_mol": 0.00}
{"conformer": "2", "shape": "H13-N1-C2-C3 -21°; C2-C3-C4-C5 -167°; C5-C6-C7-C8 -45°", "delta_e_kj_per_mol": 2.80}
{"conformer": "3", "shape": "H13-N1-C2-C3 -35°; C2-C3-C4-C5 -21°; C5-C6-C7-C8 130°", "delta_e_kj_per_mol": 11.51}
{"conformer": "4", "shape": "H13-N1-C2-C3 12°; C2-C3-C4-C5 -25°; C5-C6-C7-C8 -50°", "delta_e_kj_per_mol": 19.36}